**Electron affinities of radicals (calculated, isolated molecules, 298.15 K, from a machine-learned potential, ±0.03 eV)**

| radical | anion | electron affinity (eV) |
| --- | --- | --- |
| C#CC[N]C(=O)c1cccc(C(=O)OC)c1 | C#CC[N-]C(=O)c1cccc(C(=O)OC)c1 | 3.355 |
| [C]#CCNC(=O)c1cccc(C(=O)OC)c1 | [C-]#CCNC(=O)c1cccc(C(=O)OC)c1 | 3.477 |